Reaction thermochemistry, calculated (isolated molecules, 298.15 K, ±0.03 eV)

reaction: ΔH (eV), Gibbs energy of reaction (eV)
CC1(Cl)CNC(=O)C1 + Cl -> CC1CNC(=O)C1 + ClCl: 1.353, 1.321
CC1CNC(=O)C1Cl + Cl -> CC1CNC(=O)C1 + ClCl: 1.181, 1.152
CCC1CC(=O)N(C)C1Cl + Cl -> CCC1CC(=O)N(C)C1 + ClCl: 1.479, 1.435
CN1CC(CCCl)CC1=O + Cl -> CCC1CC(=O)N(C)C1 + ClCl: 1.237, 1.211
CC + CC1CC(=O)N(C)C1 -> CCC1CC(=O)N(C)C1 + C: -0.120, -0.085
CCC1CC(=O)N(F)C1Cl + Cl -> CCC1CC(=O)N(F)C1 + ClCl: 1.344, 1.305
CCC1(Cl)CC(=O)N(F)C1 + Cl -> CCC1CC(=O)N(F)C1 + ClCl: 1.277, 1.239
CC + CC1CC(=O)N(F)C1 -> CCC1CC(=O)N(F)C1 + C: -0.122, -0.086
CC(Cl)C1CC(=O)N(O)C1 + Cl -> CCC1CC(=O)N(O)C1 + ClCl: 1.341, 1.310
O=C1CC(CCCl)CN1O + Cl -> CCC1CC(=O)N(O)C1 + ClCl: 1.226, 1.200
CC + CC1CC(=O)N(O)C1 -> CCC1CC(=O)N(O)C1 + C: -0.121, -0.085
CC(Cl)C1CNC(=O)C1 + Cl -> CCC1CNC(=O)C1 + ClCl: 1.379, 1.348
CC + CC1CNC(=O)C1 -> CCC1CNC(=O)C1 + C: -0.118, -0.083
CCC1CC(=O)NC1Cl + Cl -> CCC1CNC(=O)C1 + ClCl: 1.449, 1.408
CCN1CC(CCl)CC1=O + Cl -> CCN1CC(C)CC1=O + ClCl: 1.241, 1.217
CC + CC1CC(=O)N(C)C1 -> CCN1CC(C)CC1=O + C: -0.183, -0.144
CCN1CC(C)C(Cl)C1=O + Cl -> CCN1CC(C)CC1=O + ClCl: 1.204, 1.176
CCN1CC=CC1=O + O -> CCN1CC(O)CC1=O: -0.334, 0.157
CCN1CC(O)(Cl)CC1=O + Cl -> CCN1CC(O)CC1=O + ClCl: 1.429, 1.400
CCN1C(=O)CC(O)C1Cl + Cl -> CCN1CC(O)CC1=O + ClCl: 1.475, 1.435
CCN1CC(=O)CC1=O + [H][H] -> CCN1CC(O)CC1=O: -0.659, -0.259
CCN1C=CCC1=O + O -> CCN1CC(O)CC1=O: -0.346, 0.149
CC + CN1CC(O)CC1=O -> CCN1CC(O)CC1=O + C: -0.187, -0.148
CCN1CC(Cl)CC1=O + Cl -> CCN1CCCC1=O + ClCl: 1.274, 1.250
CC(Cl)N1CCCC1=O + Cl -> CCN1CCCC1=O + ClCl: 1.415, 1.374
CC + CN1CCCC1=O -> CCN1CCCC1=O + C: -0.181, -0.142
CN(C)C1CNC(=O)C1Cl + Cl -> CN(C)C1CNC(=O)C1 + ClCl: 1.126, 1.101
CN(C)C1(Cl)CNC(=O)C1 + Cl -> CN(C)C1CNC(=O)C1 + ClCl: 1.531, 1.505
CN1CC=CC1=O + Br -> CN1CC(Br)CC1=O: -0.584, -0.114
CN1CC(Cl)CC1=O + Br -> CN1CC(Br)CC1=O + Cl: -0.076, -0.075
CN1C=CCC1=O + Br -> CN1CC(Br)CC1=O: -0.606, -0.132
O=C1CC(Br)CN1CCl + Cl -> CN1CC(Br)CC1=O + ClCl: 1.304, 1.270
CN1CC(N)CC1=O + Br -> CN1CC(Br)CC1=O + N: -0.144, -0.173
CN1CC(Br)C(Cl)C1=O + Cl -> CN1CC(Br)CC1=O + ClCl: 1.164, 1.138
CN1C(=O)CC(C#N)C1Cl + Cl -> CN1CC(C#N)CC1=O + ClCl: 1.380, 1.353
CN1CC(C(N)=O)CC1=O -> CN1CC(C#N)CC1=O + O: 0.811, 0.335
C#N + CC1CC(=O)N(C)C1 -> CN1CC(C#N)CC1=O + C: -0.302, -0.290
CN1CC(Cl)(C#N)CC1=O + Cl -> CN1CC(C#N)CC1=O + ClCl: 1.072, 1.043
CN1C(=O)CC(C=O)C1Cl + Cl -> CN1CC(C=O)CC1=O + ClCl: 1.430, 1.403
O=CC1CC(=O)N(CCl)C1 + Cl -> CN1CC(C=O)CC1=O + ClCl: 1.300, 1.268
C=O + CC1CC(=O)N(C)C1 -> CN1CC(C=O)CC1=O + C: -0.408, -0.363
CN=CC1CC(=O)N(C)C1 + O -> CN1CC(C=O)CC1=O + CN: 0.234, 0.178
COC(O)C1CC(=O)N(C)C1 -> CN1CC(C=O)CC1=O + CO: 0.566, 0.017
CN1CC(C=NO)CC1=O + O -> CN1CC(C=O)CC1=O + NO: 0.569, 0.510
CN1CC(C(O)O)CC1=O -> CN1CC(C=O)CC1=O + O: 0.356, -0.141
CN1CC(C(=O)O)CC1=O + O -> CN1CC(C=O)CC1=O + OO: 3.820, 3.762